# Enthalpies of isomers of C11H15BrF2N3PS, computed (gas phase, 298.15 K, ±1.2 kJ/mol)

isomer,ΔH relative to the lowest isomer listed (kJ/mol)
C[P@@](CC(F)F)n1cnc(/C(Br)=C/[C@H]2CCCS2)n1,0.9
C[P@@](CC(F)F)n1cnc(/C(Br)=C\[C@@H]2CCCS2)n1,9.5
C[P@@](CC(F)F)n1cnc(/C(Br)=C\[C@H]2CCCS2)n1,9.1
C[P@@](CC(F)F)n1cnc(/C(Br)=C/[C@@H]2CCCS2)n1,0.0